**Computed reaction thermochemistry (isolated molecules, 298.15 K, ±0.8 kcal/mol)**

reaction	type	heat of reaction (kcal/mol)	Gibbs energy of reaction (kcal/mol)	log10 K
CCc1cc(CN)c(Cl)cc1Cl + methane, C ⇌ CCc1cc(C)c(Cl)cc1Cl + methylamine, CN	exchange of groups with methane	4.0	1.8	-1.3
CCc1cc(CN)c(Cl)cc1Cl + methane, C ⇌ ethane, CC + Cc1cc(CN)c(Cl)cc1Cl	exchange of groups with methane	2.4	1.4	-1.0
CCc1cc(CN)c(Cl)cc1Cl + nitric acid, O[N+](=O)[O-] ⇌ CCc1cc(CN)c(Cl)c([N+](=O)[O-])c1Cl + water, O	nitration of the aromatic ring with nitric acid	-20.5	-19.3	14.2
CCc1cc(CN)c(Cl)cc1Cl + nitric acid, O[N+](=O)[O-] ⇌ CCc1c(Cl)cc(Cl)c(CN)c1[N+](=O)[O-] + water, O	nitration of the aromatic ring with nitric acid	-25.4	-23.7	17.4
CCCNC(=O)C(N)SC + methane, C ⇌ CCCNC(C)=O + CSCN	exchange of groups with methane	6.5	2.6	-1.9
CCCNC(=O)C(N)SC + hydrogen peroxide, OO ⇌ CCCNC(=O)C(N)S(C)=O + water, O	oxidation of the sulfur atom with hydrogen peroxide	-55.3	-53.3	39.1
CCCNC(=O)C(N)SC + methane, C ⇌ propane, CCC + CNC(=O)C(N)SC	exchange of groups with methane	5.0	2.6	-1.9
CCCNC(=O)C(N)SC + chlorine, ClCl ⇌ CSC(N)C(=O)NCC(C)Cl + hydrogen chloride, Cl	chlorination of a saturated carbon	-30.6	-29.9	21.9
CC1Oc2nnsc2O1 + chlorine, ClCl ⇌ CC1(Cl)Oc2nnsc2O1 + hydrogen chloride, Cl	chlorination of a saturated carbon	-31.9	-31.0	22.8
CC1Oc2nnsc2O1 + chlorine, ClCl ⇌ ClCC1Oc2nnsc2O1 + hydrogen chloride, Cl	chlorination of a saturated carbon	-23.9	-23.3	17.1
O=[N+]([O-])c1nc(Cc2ccccc2)cs1 + chlorine, ClCl ⇌ O=[N+]([O-])c1nc(C(Cl)c2ccccc2)cs1 + hydrogen chloride, Cl	chlorination of a saturated carbon	-27.4	-26.6	19.5
O=[N+]([O-])c1nc(Cc2ccccc2)cs1 + methane, C ⇌ toluene, Cc1ccccc1 + Cc1csc([N+](=O)[O-])n1	exchange of groups with methane	2.1	-1.4	1.0
O=[N+]([O-])c1nc(Cc2ccccc2)cs1 + nitric acid, O[N+](=O)[O-] ⇌ O=[N+]([O-])c1nc(Cc2ccccc2[N+](=O)[O-])cs1 + water, O	nitration of the aromatic ring with nitric acid	-29.3	-27.3	20.0
O=[N+]([O-])c1nc(Cc2ccccc2)cs1 + nitric acid, O[N+](=O)[O-] ⇌ O=[N+]([O-])c1ccc(Cc2csc([N+](=O)[O-])n2)cc1 + water, O	nitration of the aromatic ring with nitric acid	-30.4	-28.7	21.0
CC(C)(C)CSCCc1ccccc1 + methane, C ⇌ isobutane, CC(C)C + CCSCCc1ccccc1	exchange of groups with methane	5.5	2.8	-2.1
CC(C)(C)CSCCc1ccccc1 + hydrogen peroxide, OO ⇌ CC(C)(C)CS(=O)CCc1ccccc1 + water, O	oxidation of the sulfur atom with hydrogen peroxide	-51.8	-50.4	37.0
CC(C)(C)CSCCc1ccccc1 + chlorine, ClCl ⇌ CC(C)(C)CSC(Cl)Cc1ccccc1 + hydrogen chloride, Cl	chlorination of a saturated carbon	-29.5	-28.9	21.2
CC(C)(C)CSCCc1ccccc1 + nitric acid, O[N+](=O)[O-] ⇌ CC(C)(C)CSCCc1cccc([N+](=O)[O-])c1 + water, O	nitration of the aromatic ring with nitric acid	-31.0	-29.2	21.4
CC(C)CC(=O)OC(=O)CC(N)=O + water, O ⇌ CC(C)CC(=O)O + NC(=O)CC(=O)O	hydrolysis of the C(=O)-O bond	-10.6	-12.1	8.9
CC(C)CC(=O)OC(=O)CC(N)=O + methane, C ⇌ CC(=O)OC(=O)CC(N)=O + isobutane, CC(C)C	exchange of groups with methane	3.3	1.6	-1.2
CC(C)CC(=O)OC(=O)CC(N)=O + water, O ⇌ CC(C)CC(=O)OC(=O)CC(=O)O + ammonia, N	hydrolysis of the C(=O)-N bond	2.2	2.9	-2.1
CC(C)CC(=O)OC(=O)CC(N)=O + chlorine, ClCl ⇌ CC(C)C(Cl)C(=O)OC(=O)CC(N)=O + hydrogen chloride, Cl	chlorination of a saturated carbon	-25.9	-25.1	18.4
CC(C)(C)CC(O)=CC(F)F + hydrogen chloride, Cl ⇌ CC(C)(C)CC(O)C(Cl)C(F)F	addition of hydrogen chloride to the C=C bond	-6.4	4.5	-3.3
CC(C)(C)CC(O)=CC(F)F + water, O ⇌ CC(C)(C)CC(O)(O)CC(F)F	addition of water to the C=C bond	-12.6	-0.8	0.6
CC(C)(C)CC(O)=CC(F)F + water, O ⇌ CC(C)(C)CC(O)C(O)C(F)F	addition of water to the C=C bond	-3.8	7.7	-5.7
CC(C)(C)CC(O)=CC(F)F + bromine, BrBr ⇌ CC(C)(C)CC(O)(Br)C(Br)C(F)F	addition of bromine to the C=C bond	-19.0	-6.4	4.7
CC(=O)NCOc1cccc(N(C)C)c1 + water, O ⇌ acetic acid, CC(=O)O + CN(C)c1cccc(OCN)c1	hydrolysis of the C(=O)-N bond	4.4	2.5	-1.8
CC(=O)NCOc1cccc(N(C)C)c1 + chlorine, ClCl ⇌ CC(=O)NCOc1cc(N(C)C)ccc1Cl + hydrogen chloride, Cl	chlorination of the aromatic ring	-27.8	-27.4	20.1
CC(=O)NCOc1cccc(N(C)C)c1 + nitric acid, O[N+](=O)[O-] ⇌ CC(=O)NCOc1cccc(N(C)C)c1[N+](=O)[O-] + water, O	nitration of the aromatic ring with nitric acid	-23.3	-21.6	15.9
CC(=O)NCOc1cccc(N(C)C)c1 + chlorine, ClCl ⇌ CN(C)c1cccc(OCNC(=O)CCl)c1 + hydrogen chloride, Cl	chlorination of a saturated carbon	-26.5	-25.1	18.4